Calculated isomers of C12H22N2O2SSi (gas phase, 298.15 K, machine-learned potential, ±0.012 eV)

isomer: ΔH relative to the lowest isomer listed (eV)
CN[C@H]1[C@@H]2SC[C@H](C=O)[C@@H]2N[C@H]1C(=O)[Si](C)(C)C: 0.000
CN[C@H]1[C@H]2SC[C@@H](C=O)[C@H]2N[C@H]1C(=O)[Si](C)(C)C: 0.078
CN[C@H]1[C@@H]2SC[C@H](C=O)[C@H]2N[C@@H]1C(=O)[Si](C)(C)C: 0.374
CN[C@H]1[C@@H]2SC[C@H](C=O)[C@H]2N[C@H]1C(=O)[Si](C)(C)C: 0.428